## Conformers, computed (isolated molecules, atoms numbered as in the SMILES, hydrogens last, from a machine-learned potential, ±0.1 kcal/mol)

### NC(=O)[C@H](O)/C=C\c1ccc(Cl)cc1

conformer: shape | energy above the lowest (kcal/mol)
1: H15-N1-C2-O3 6°; N1-C2-C4-O5 15°; C2-C4-O5-H18 -174°; C2-C4-C6-C7 -109°; C6-C7-C8-C9 -141° | 0.00
2: H15-N1-C2-O3 0°; N1-C2-C4-O5 177°; C2-C4-O5-H18 5°; C2-C4-C6-C7 -140°; C6-C7-C8-C9 143°; hydrogen bond O5-H···O3 1.96 Å | 0.10
3: H15-N1-C2-O3 162°; N1-C2-C4-O5 163°; C2-C4-O5-H18 19°; C2-C4-C6-C7 -107°; C6-C7-C8-C9 37°; hydrogen bond O5-H···O3 2.00 Å | 0.59
4: H15-N1-C2-O3 2°; N1-C2-C4-O5 -174°; C2-C4-O5-H18 -2°; C2-C4-C6-C7 -95°; C6-C7-C8-C9 124°; hydrogen bond O5-H···O3 1.96 Å | 0.79
5: H15-N1-C2-O3 2°; N1-C2-C4-O5 -176°; C2-C4-O5-H18 0°; C2-C4-C6-C7 -101°; C6-C7-C8-C9 -55°; hydrogen bond O5-H···O3 1.96 Å | 0.80

### CO/C(CC(N)=O)=N/Cc1cccs1

1: C1-O2-C3-C4 176°; O2-C3-C4-C5 -93°; C3-C4-C5-N6 57°; C4-C5-N6-H20 -9°; C3-N8-C9-C10 -107° | 0.00
2: C1-O2-C3-C4 -178°; O2-C3-C4-C5 89°; C3-C4-C5-N6 -61°; C4-C5-N6-H20 174°; C3-N8-C9-C10 -84° | 0.34
3: C1-O2-C3-C4 178°; O2-C3-C4-C5 -91°; C3-C4-C5-N6 -22°; C4-C5-N6-H20 -174°; C3-N8-C9-C10 -111° | 1.39

### N#Cc1ccc(CO[SiH2]Br)cc1

1: C5-C6-C7-O8 71°; C6-C7-O8-Si9 56°; C7-O8-Si9-Br10 52° | 0.00
2: C5-C6-C7-O8 -126°; C6-C7-O8-Si9 84°; C7-O8-Si9-Br10 -73° | 0.79
3: C5-C6-C7-O8 -96°; C6-C7-O8-Si9 -170°; C7-O8-Si9-Br10 60° | 1.08
4: C5-C6-C7-O8 -3°; C6-C7-O8-Si9 -171°; C7-O8-Si9-Br10 156° | 2.79

### NC#CC[P@](CC(N)=O)c1c(NN)nc2nnsc2c1N

1: C3-C4-P5-C6 180°; C4-P5-C6-C7 -160°; P5-C6-C7-N8 -73°; C6-C7-N8-H28 171°; C4-P5-C10-C11 -99°; hydrogen bond N13-H···N14 2.02 Å; hydrogen bond N21-H···O9 1.90 Å | 0.00
2: C3-C4-P5-C6 -80°; C4-P5-C6-C7 -74°; P5-C6-C7-N8 -110°; C6-C7-N8-H28 7°; C4-P5-C10-C11 -157°; hydrogen bond N21-H···O9 1.97 Å | 0.23
3: C3-C4-P5-C6 167°; C4-P5-C6-C7 -68°; P5-C6-C7-N8 -105°; C6-C7-N8-H28 173°; C4-P5-C10-C11 -147°; hydrogen bond N21-H···O9 1.97 Å | 0.71
4: C3-C4-P5-C6 -62°; C4-P5-C6-C7 -145°; P5-C6-C7-N8 -75°; C6-C7-N8-H28 8°; C4-P5-C10-C11 -119°; hydrogen bond N21-H···O9 1.96 Å | 0.91
5: C3-C4-P5-C6 -76°; C4-P5-C6-C7 -69°; P5-C6-C7-N8 -107°; C6-C7-N8-H28 4°; C4-P5-C10-C11 20°; hydrogen bond N12-H···O9 2.00 Å | 1.12

### O/N=C(/S)CC(F)F

1: H9-O1-N2-C3 177°; N2-C3-S4-H10 1°; N2-C3-C5-C6 76°; C3-C5-C6-F7 -177° | 0.00
2: H9-O1-N2-C3 -178°; N2-C3-S4-H10 152°; N2-C3-C5-C6 -82°; C3-C5-C6-F7 -64° | 0.74
3: H9-O1-N2-C3 180°; N2-C3-S4-H10 7°; N2-C3-C5-C6 -103°; C3-C5-C6-F7 -178° | 1.32
4: H9-O1-N2-C3 -180°; N2-C3-S4-H10 -3°; N2-C3-C5-C6 -99°; C3-C5-C6-F7 53° | 2.19
5: H9-O1-N2-C3 -180°; N2-C3-S4-H10 150°; N2-C3-C5-C6 -100°; C3-C5-C6-F7 53° | 2.43

### C[P@](CF)[C@H](OC(=O)n1nnnc1Br)[C@H](O)CO

1: C1-P2-C3-F4 -43°; C1-P2-C5-O6 57°; P2-C5-O6-C7 91°; C5-O6-C7-O8 3°; O6-C7-N9-N10 -12°; hydrogen bond O16-H···O18 2.24 Å | 0.00
2: C1-P2-C3-F4 -172°; C1-P2-C5-O6 37°; P2-C5-O6-C7 152°; C5-O6-C7-O8 5°; O6-C7-N9-N10 13°; hydrogen bond O16-H···O18 2.18 Å | 1.49
3: C1-P2-C3-F4 -53°; C1-P2-C5-O6 -63°; P2-C5-O6-C7 110°; C5-O6-C7-O8 -13°; O6-C7-N9-N10 -23° | 1.52
4: C1-P2-C3-F4 -171°; C1-P2-C5-O6 38°; P2-C5-O6-C7 153°; C5-O6-C7-O8 5°; O6-C7-N9-N10 12°; hydrogen bond O16-H···O18 2.21 Å | 1.82
5: C1-P2-C3-F4 -50°; C1-P2-C5-O6 31°; P2-C5-O6-C7 135°; C5-O6-C7-O8 -6°; O6-C7-N9-N10 0° | 2.55